**Isomers, computed (gas phase, 298.15 K, ±0.013 eV)**

C14H16OS

| isomer | relative enthalpy (eV) |
| --- | --- |
| C=C[C@H](S/C=C/Oc1ccccc1)C1CC1 | 0.019 |
| C=C[C@H](S/C=C\Oc1ccccc1)C1CC1 | 0.000 |

C3H7NO2S

| isomer | relative enthalpy (eV) |
| --- | --- |
| O=[N+]([O-])CCCS | 2.925 |
| O=C(CO)NCS | 0.162 |
| NCC(=O)SCO | 0.488 |
| O=C(CS)NCO | 0.000 |
| NCOC(=O)CS | 0.167 |
| CSCC(=O)NO | 1.586 |
| NCC(=O)OCS | 0.288 |
| CSCC[N+](=O)[O-] | 3.068 |

C14H26N2O2S3

| isomer | relative enthalpy (eV) |
| --- | --- |
| NS(=O)(=O)C1(N[C@H]2SS[C@H]3CCCC[C@H]23)CCCCCC1 | 0.000 |
| NS(=O)(=O)C1(N[C@H]2SS[C@@H]3CCCC[C@H]32)CCCCCC1 | 0.119 |
| NS(=O)(=O)C1(N[C@H]2SS[C@H]3CCCC[C@@H]23)CCCCCC1 | 0.089 |
| NS(=O)(=O)C1(N[C@H]2SS[C@@H]3CCCC[C@@H]32)CCCCCC1 | 0.159 |